Electron affinities of radicals (calculated, gas phase, 298.15 K, ±2 kJ/mol)

radical,anion,electron affinity (kJ/mol)
C=C([CH]C(=O)O)COC=CC=O,C=C([CH-]C(=O)O)COC=CC=O,238
C=C(COC=CC=O)CC([O])=O,C=C(COC=CC=O)CC(=O)[O-],376
C=C(COC=C[CH]C#N)C1CO1,C=C(COC=C[CH-]C#N)C1CO1,171
C=C(COC=C[CH]C(=O)O)c1ccc(Cl)cc1,C=C(COC=C[CH-]C(=O)O)c1ccc(Cl)cc1,164
C=C(COC=CCC([O])=O)c1ccc(Cl)cc1,C=C(COC=CCC(=O)[O-])c1ccc(Cl)cc1,361
C=C(COC=C[CH]C(C)=O)c1ccco1,C=C(COC=C[CH-]C(C)=O)c1ccco1,163
[CH2]C(=O)CC=COCC(=C)c1ccco1,C=C(COC=CCC([CH2-])=O)c1ccco1,196
C=C(COC=CC[NH])OC,C=C(COC=CC[NH-])OC,84
C=C(COC=CC[O])C1CO1,C=C(COC=CC[O-])C1CO1,212